**Vibrations, calculated (isolated molecules, harmonic)**

CN1COc2nn(B(O)OCCO)nc21, C6H11BN4O4:

Vibrational wavenumbers, cm⁻¹: 17, 44, 61, 75, 102, 130, 158, 170, 195, 215, 256, 281, 322, 339, 380, 414, 440, 512, 583, 588, 618, 622, 654, 667, 735, 760, 798, 886, 911, 912, 976, 1023, 1032, 1084, 1112, 1119, 1127, 1136, 1151, 1165, 1213, 1218, 1242, 1248, 1284, 1285, 1387, 1399, 1424, 1440, 1446, 1462, 1493, 1503, 1509, 1510, 1523, 1536, 1542, 1631, 1671, 2979, 2999, 3023, 3051, 3105, 3106, 3112, 3138, 3154, 3814, 3818
Zero-point energy: 127.3 kcal/mol
Entropy at 298.15 K (vibrations below 60 cm^-1 counted as 60): 507.5 J/(mol K)
Rotational constants (GHz): 1.253, 0.294, 0.242

N#Cc1ccc(COC(=O)OCCCl)cc1, C11H10ClNO3:

Vibrational wavenumbers, cm⁻¹: 15, 27, 51, 64, 71, 100, 116, 142, 198, 224, 245, 283, 319, 355, 404, 407, 418, 499, 548, 556, 615, 655, 695, 706, 761, 791, 801, 809, 835, 857, 873, 924, 979, 993, 997, 1020, 1043, 1074, 1088, 1132, 1147, 1200, 1219, 1245, 1247, 1284, 1292, 1315, 1324, 1337, 1356, 1408, 1429, 1446, 1498, 1500, 1505, 1549, 1616, 1662, 1796, 2282, 3094, 3097, 3106, 3156, 3158, 3180, 3188, 3202, 3211, 3216
Zero-point energy: 122.9 kcal/mol
Entropy at 298.15 K (vibrations below 60 cm^-1 counted as 60): 526.0 J/(mol K)
Rotational constants (GHz): 0.691, 0.211, 0.175

O=S(=O)(Nc1nccnn1)[C@H]1CCCC[C@H]1CO[C@@H]1CC[C@H]2S[C@@H]12, C15H22N4O3S2:

Vibrational wavenumbers, cm⁻¹: 25, 33, 39, 48, 52, 70, 90, 112, 115, 154, 172, 181, 202, 228, 236, 245, 262, 285, 302, 323, 343, 360, 376, 393, 419, 432, 450, 485, 493, 518, 550, 575, 590, 597, 636, 650, 666, 698, 727, 746, 765, 796, 816, 823, 847, 858, 873, 882, 895, 903, 916, 921, 938, 954, 974, 983, 1002, 1009, 1013, 1038, 1039, 1052, 1056, 1083, 1094, 1100, 1115, 1117, 1122, 1126, 1137, 1157, 1162, 1171, 1189, 1197, 1216, 1228, 1257, 1268, 1294, 1297, 1312, 1315, 1317, 1320, 1324, 1336, 1349, 1356, 1368, 1377, 1381, 1385, 1393, 1396, 1402, 1409, 1435, 1462, 1476, 1477, 1490, 1493, 1496, 1497, 1511, 1522, 1575, 1606, 2997, 3009, 3017, 3032, 3036, 3049, 3055, 3073, 3076, 3079, 3085, 3086, 3089, 3098, 3110, 3118, 3129, 3173, 3187, 3196, 3219, 3576
Zero-point energy: 237.1 kcal/mol
Entropy at 298.15 K (vibrations below 60 cm^-1 counted as 60): 642.3 J/(mol K)
Rotational constants (GHz): 0.255, 0.187, 0.120